## Calculated reaction enthalpies from bond strengths (gas phase, 298.15 K, bond dissociation enthalpies in kcal/mol, ±0.6 kcal/mol)

CSc1cccc(C(=O)NCBr)c1 + [H][H] -> CS + O=C(NCBr)c1ccccc1
Broken: S-C in CSc1cccc(C(=O)NCBr)c1 87.1, H-H in [H][H] 104.1
Formed: S-H in CS 86.1, C-H in O=C(NCBr)c1ccccc1 113.0
ΔH = 191.2 - 199.1 = -7.9 kcal/mol

CSc1cccc(C(=O)NCC#N)c1 + CCl -> C + CSc1cc(C(=O)NCC#N)ccc1Cl
Broken: H-C in CSc1cccc(C(=O)NCC#N)c1 113.6, C-Cl in CCl 83.6
Formed: H-C in C 104.7, C-Cl in CSc1cc(C(=O)NCC#N)ccc1Cl 95.3
ΔH = 197.2 - 200.0 = -2.8 kcal/mol